# Electron affinities of radicals (computed, isolated molecules, 298.15 K, ±0.02 eV)

radical: anion; electron affinity (eV)
N#CC([NH])(C#N)CCl: N#CC([NH-])(C#N)CCl; 2.928
N#CC([NH])(C#N)Cc1ccccc1: N#CC([NH-])(C#N)Cc1ccccc1; 2.628
N#CC(N)(C=O)CB([O])O: N#CC(N)(C=O)CB([O-])O; 3.831
N#CC([NH])(C=O)CC1CO1: N#CC([NH-])(C=O)CC1CO1; 2.566